## Conformers of C=C(c1cnn(C)n1)S(C)(=O)=O (computed, isolated molecules, atoms numbered as in the SMILES, hydrogens last, from a machine-learned potential, ±0.1 kcal/mol)

conformer	shape	relative energy (kcal/mol)
1	C1-C2-C3-C4 154°; C1-C2-S9-C10 113°	0.00
2	C1-C2-C3-C4 -156°; C1-C2-S9-C10 -112°	0.00
3	C1-C2-C3-C4 -153°; C1-C2-S9-C10 -113°	0.05